Relaxed molecules: calculated positions (Å); atoms in no particular order

atom x y z
H1 1.404 -1.246 2.654
H2 0.485 -1.578 -2.025
C3 -0.230 -1.466 0.481
H4 0.674 -2.038 0.287
C5 1.109 2.514 -2.410
C6 -0.865 -0.886 -0.539
H7 -0.923 2.466 -5.116
C8 0.485 2.955 -3.574
C9 -0.403 -2.533 2.814
H10 -1.766 -0.311 -0.345
C11 -0.100 0.420 -2.532
H12 -1.435 0.233 -4.197
C13 -0.680 -1.398 1.881
H14 1.889 0.460 4.140
H15 1.292 0.924 -0.981
C16 -0.405 -0.946 -1.964
N17 1.010 0.389 4.612
C18 -0.720 0.873 -3.694
C19 0.815 1.259 -1.893
H20 0.781 1.061 5.321
O21 -1.122 -0.359 4.591
H22 -1.172 -1.417 -2.582
H23 0.134 -3.384 2.423
H24 -1.139 -2.730 3.578
H25 0.710 3.933 -3.975
C26 -0.432 2.131 -4.214
C27 0.370 -1.253 2.973
H28 1.822 3.151 -1.904
H29 -1.590 -0.846 2.072
C30 0.000 -0.379 4.118

SMILES: NC(=O)[C@H]1C[C@@H]1/C=C/Cc1ccccc1


atom x y z
C1 0.975 0.986 -0.817
H2 -0.680 1.879 -1.880
F3 1.072 2.713 -2.404
H4 0.068 2.944 -0.678
H5 1.182 0.232 -1.577
O6 -0.933 0.695 0.619
O7 0.646 -2.024 2.602
C8 0.261 2.172 -1.421
C9 -1.174 -2.115 1.076
C10 0.155 0.349 0.258
O11 0.837 -0.690 0.834
H12 -1.956 -1.406 1.327
Cl13 -1.176 -2.331 -0.686
H14 -1.363 -3.075 1.540
H15 1.936 1.284 -0.395
C16 0.151 -1.613 1.603

SMILES: O=C(CCl)OC(=O)CCF


atom x y z
C1 -1.401 1.687 -0.683
C2 -0.232 -1.285 0.040
H3 -1.930 -0.684 1.117
C4 -0.806 1.109 0.590
H5 3.143 -1.600 -0.600
Cl6 -1.182 3.466 -0.721
C7 1.051 -1.026 -0.689
H8 2.033 -2.832 -0.003
C9 -1.026 -0.374 0.608
H10 -2.469 1.496 -0.729
H11 -1.376 2.597 1.687
H12 0.943 -1.365 -1.722
O13 -1.445 1.639 1.735
C14 2.223 -1.760 -0.041
H15 2.377 -1.413 0.980
H16 1.262 0.043 -0.734
H17 0.262 1.346 0.610
H18 -0.522 -2.327 0.122
H19 -0.907 1.284 -1.563

SMILES: CC/C=C\[C@H](O)CCl